Tautomers, computed (isolated molecules, 298.15 K, ±0.3 to 0.7 kcal/mol):

tautomer A: tautomer B | ΔH (A to B) (kcal/mol) | ΔG (A to B) (kcal/mol)
CC(C)(C)CC(=O)C=CCCO: CC(C)(C)C=C(O)C=CCCO | 10.3 | 9.5
CC(C)(C)CC(=O)C=CCCO: CC(C)(C)CC(O)=CC=CCO | 8.1 | 6.8
CC(C)(C)CC(=O)C=CCCO: CC(C)(C)CC(=O)CC=CCO | 1.9 | 1.5
CC(C)(C)CC(=O)C=CCCO: CC(C)(C)C=C(O)CC=CCO | 14.5 | 13.1
C#Cc1c[nH]c(C=C)n1: C#Cc1cnc(C=C)[nH]1 | -0.9 | -0.9
C#Cc1c[nH]c(C=C)n1: C#CC1=NC(=CC)N=C1 | 10.2 | 10.2
COCC(=O)NCCl: COCC(O)=NCCl | 15.4 | 16.1
COCC(=O)NCCl: COC=C(O)NCCl | 23.1 | 23.5
CC(=O)Nc1cccc(C(=O)NCC(N)=O)c1: CC(O)=Nc1cccc(C(O)=NC=C(N)O)c1 | 41.0 | 41.4
CC(=O)Nc1cccc(C(=O)NCC(N)=O)c1: C=C(O)Nc1cccc(C(=O)NCC(=N)O)c1 | 36.1 | 37.3
CC(=O)Nc1cccc(C(=O)NCC(N)=O)c1: CC(=O)Nc1cccc(C(=O)NC=C(N)O)c1 | 25.5 | 25.5
CC(=O)Nc1cccc(C(=O)NCC(N)=O)c1: CC(=O)Nc1cccc(C(=O)NCC(=N)O)c1 | 13.0 | 13.5
c1n[nH]c2c1CCSC2: c1[nH]nc2c1CCSC2 | -0.8 | -0.7
CC(=O)OC=S: C=C(O)OC=S | 22.0 | 23.1
CCC1CC(=O)N(C(C)C)C1: CCC1C=C(O)N(C(C)C)C1 | 28.6 | 28.8
CN(C)c1cc2cccc(C(=O)O)c2[nH]1: CN(C)C1=CC2=CC=CC(C(=O)O)C2=N1 | 33.9 | 33.5